Calculated bond lengths and angles of FC1=CCC[C@@H]1OC(F)(F)F (gas phase, atoms numbered as in the SMILES, hydrogens last)

bond    length (Å)
F1-C2   1.332
C2=C3   1.327
C3-C4   1.502
C4-C5   1.544
C5-C6   1.530
C6-O7   1.452
O7-C8   1.336
C8-F9   1.320
C8-F10  1.338
C8-F11  1.342
C6-C2   1.490

angle      value (degrees)
F1-C2-C3   126.6
F1-C2-C6   119.1
C3-C2-C6   114.2
C2-C3-C4   110.2
C3-C4-C5   103.5
C4-C5-C6   106.2
C5-C6-O7   112.2
C5-C6-C2   102.2
O7-C6-C2   106.9
C6-O7-C8   115.1
O7-C8-F9   108.6
O7-C8-F10  112.7
O7-C8-F11  112.6
F9-C8-F10  108.3